Calculated geometry (gas phase, Å, at the energy minimum)

31
C11H13N3O4
H 0.56 -2.39 4.82
C 0.37 -0.61 3.56
H 0.99 -1.72 0.56
C -1.79 0.50 -1.38
H 0.00 1.53 2.26
H 1.87 -4.24 3.12
H 2.28 1.35 2.03
H -2.62 0.17 -1.97
C -0.81 1.39 -1.81
N 1.14 -3.96 2.48
H 0.11 0.21 4.20
C 0.90 -2.57 2.62
C -1.36 2.49 -5.22
H 1.04 -4.84 0.81
C 0.61 -1.93 3.85
N 0.48 -0.44 2.21
O -1.54 1.82 -3.97
H -0.40 2.22 -5.67
O 1.77 1.31 1.22
N 0.08 1.56 -0.79
O 0.34 2.84 -3.26
C 0.83 -1.64 1.62
H -1.39 3.57 -5.08
C -0.30 0.80 0.27
O 1.67 -4.22 1.18
C -0.59 2.09 -3.06
C 0.47 0.84 1.55
H -1.99 -0.55 0.58
H -2.18 2.16 -5.85
H 0.91 2.12 -0.84
C -1.46 0.13 -0.06
SMILES: COC(=O)c1ccc([C@H](O)n2ccc(NO)c2)[nH]1

30
C7H16N4OS2
H -0.22 2.61 -0.27
H -2.90 1.06 -1.19
H 0.07 -3.86 0.50
S 1.11 -2.48 -1.07
H -1.78 -0.77 -0.17
H 1.14 1.65 1.50
N 0.80 0.23 -0.62
C -0.99 1.85 -0.07
N 0.39 0.98 1.68
C -0.21 0.60 0.42
C -1.15 -0.58 0.70
H 1.06 -0.60 -2.50
C 0.55 -0.83 -1.57
H 0.43 -1.70 1.72
C 1.97 0.95 -0.70
C -0.23 -2.90 0.07
H 0.80 0.18 2.14
H -1.50 2.34 1.81
H -2.39 3.12 0.66
H -1.82 -0.21 1.47
H 3.05 -0.62 -1.44
N -1.97 2.23 0.92
S -1.80 1.65 -1.68
H -0.51 -0.87 -1.78
O 2.14 2.04 -0.17
N 2.96 0.38 -1.49
H -1.18 -2.36 1.87
H -1.13 -3.07 -0.52
H 3.82 0.88 -1.40
C -0.50 -1.88 1.17
SMILES: NC(=O)N1CSCCC[C@]1(N)[C@H](N)S

30
C7H16N4OS2
H 1.60 -1.25 -1.01
H 0.64 2.01 0.11
H -0.71 2.51 1.14
H 2.91 1.43 1.01
H -0.28 -2.55 -0.36
C 2.12 -0.58 0.94
H -2.51 -1.31 0.47
C -0.01 1.71 0.92
H -1.03 1.64 -1.72
H -1.89 -0.58 -1.61
N -2.96 -0.41 0.55
O -2.59 1.62 1.49
N -0.52 0.94 -2.25
H -3.85 -0.37 1.01
H 3.10 0.53 2.51
H 1.64 -1.28 1.62
H 0.91 -1.15 -3.13
C 2.42 0.72 1.68
N -0.63 -1.82 0.25
S 0.98 1.50 2.42
H -0.85 0.99 -3.20
H -0.24 -1.95 1.17
C 1.32 -0.42 -0.36
N -0.80 0.55 0.54
C -2.15 0.63 0.91
H 3.08 -1.03 0.67
C -0.21 -0.52 -0.28
C -0.82 -0.38 -1.71
S -0.30 -1.66 -2.89
H 1.62 0.48 -0.89
SMILES: NC(=O)N1CSCCC[C@]1(N)[C@@H](N)S